Bonds broken and formed (computed, isolated molecules, 298.15 K, bond dissociation enthalpies in kJ/mol, from a machine-learned potential, ±3 kJ/mol)

CCC(Br)c1ccc([N+](=O)[O-])cc1 + hydrogen peroxide (OO) -> O=[N+]([O-])c1ccc(C(Br)CO)cc1 + methanol (CO); broken C-C in CCC(Br)c1ccc([N+](=O)[O-])cc1 369.9, O-O in hydrogen peroxide (OO) 209.5; formed C-O in O=[N+]([O-])c1ccc(C(Br)CO)cc1 390.6, C-O in methanol (CO) 384.1; ΔH 579.4 - 774.7 = -195.3 kJ/mol